**Bonds broken and formed, calculated (gas phase, 298.15 K, bond dissociation enthalpies in kcal/mol, ±0.5 kcal/mol)**

CCCC(=O)N(C)CCN + chlorine, ClCl -> NCCl + CCCC(=O)N(C)CCl
Broken: C-C in CCCC(=O)N(C)CCN 76.5, Cl-Cl in chlorine, ClCl 57.8
Formed: C-Cl in NCCl 81.9, C-Cl in CCCC(=O)N(C)CCl 79.6
ΔH = 134.3 - 161.5 = -27.2 kcal/mol

CCCC(=O)N(C)CCl + hydrogen bromide, Br -> CCCC(=O)N(CCl)CBr + hydrogen, [H][H]
Broken: C-H in CCCC(=O)N(C)CCl 95.5, Br-H in hydrogen bromide, Br 87.2
Formed: C-Br in CCCC(=O)N(CCl)CBr 65.9, H-H in hydrogen, [H][H] 104.1
ΔH = 182.7 - 170.0 = 12.7 kcal/mol